**Geometry of O/N=C\[C@@H]1CCc2ccnnc21, C8H9N3O, calculated (gas phase, Å, at the energy minimum)**

Rotational constants (GHz): 2.128, 0.637, 0.507

21
C8H9N3O
N -1.317 -1.131 -2.578
C 0.635 -1.826 1.146
C -0.679 0.922 -0.848
H 2.919 -1.711 3.031
H 0.710 2.356 -0.103
N 1.407 -2.231 2.077
H 1.157 1.062 1.916
C -0.134 1.768 0.266
H 1.773 -0.389 0.103
H -0.866 2.463 0.674
O 2.393 -1.268 2.362
N -0.481 -1.379 -1.559
C -0.184 -0.385 -0.743
C -1.808 0.094 -2.733
C -1.527 1.179 -1.894
H -0.492 0.443 1.938
C 0.739 -0.512 0.441
H -1.973 2.148 -2.072
H -2.474 0.205 -3.578
H -0.140 -2.527 0.865
C 0.341 0.718 1.290